Reaction thermochemistry, computed (isolated molecules, 298.15 K, ±3 kJ/mol)

reaction	heat of reaction (kJ/mol)
COC(O)CC(=S)OCS(C)(=O)=O -> CS(=O)(=O)COC(=S)CC=O + methanol, CO	60
CS(=O)(=O)COC(=S)CC=NO + water, O -> CS(=O)(=O)COC(=S)CC=O + hydroxylamine, NO	52